Computed conformers (isolated molecules, atoms numbered as in the SMILES, hydrogens last, from a machine-learned potential, ±0.4 kJ/mol)

C#C[C@@H]1CN[C@@H](/C=N/[C@@H]2CC[C@@H]3CCCC[C@@H]3OC2)[C@@H]1C(=O)OC:

{"conformer": "1", "shape": "N5-C6-C7-N8 12°; C7-N8-C9-C10 77°; C6-C20-C21-O22 -35°; C20-C21-O23-C24 175°; C11 on C12 axial; O18 on C17 equatorial; hydrogen bond N5-H···N8 2.15 Å", "energy_above_the_lowest_kj_per_mol": 0.00}
{"conformer": "2", "shape": "N5-C6-C7-N8 76°; C7-N8-C9-C10 -119°; C6-C20-C21-O22 127°; C20-C21-O23-C24 -174°; C11 on C12 axial; O18 on C17 equatorial", "energy_above_the_lowest_kj_per_mol": 1.79}
{"conformer": "3", "shape": "N5-C6-C7-N8 12°; C7-N8-C9-C10 80°; C6-C20-C21-O22 127°; C20-C21-O23-C24 -177°; C11 on C12 axial; O18 on C17 equatorial; hydrogen bond N5-H···N8 2.15 Å", "energy_above_the_lowest_kj_per_mol": 2.51}
{"conformer": "4", "shape": "N5-C6-C7-N8 11°; C7-N8-C9-C10 78°; C6-C20-C21-O22 126°; C20-C21-O23-C24 -177°; C11 on C12 axial; O18 on C17 equatorial; hydrogen bond N5-H···N8 2.15 Å", "energy_above_the_lowest_kj_per_mol": 2.54}
{"conformer": "5", "shape": "N5-C6-C7-N8 123°; C7-N8-C9-C10 76°; C6-C20-C21-O22 -21°; C20-C21-O23-C24 176°; C11 on C12 axial; O18 on C17 equatorial", "energy_above_the_lowest_kj_per_mol": 4.38}

C#C[C@@H]1CN[C@@H](/C=N/[C@@H]2CC[C@H]3CCCC[C@H]3OC2)[C@H]1C(=O)OC:

{"conformer": "1", "shape": "N5-C6-C7-N8 137°; C7-N8-C9-C10 -121°; C6-C20-C21-O22 47°; C20-C21-O23-C24 -179°; C11 on C12 equatorial; O18 on C17 axial", "energy_above_the_lowest_kj_per_mol": 0.00}
{"conformer": "2", "shape": "N5-C6-C7-N8 134°; C7-N8-C9-C10 -127°; C6-C20-C21-O22 47°; C20-C21-O23-C24 -179°; C11 on C12 equatorial; O18 on C17 axial", "energy_above_the_lowest_kj_per_mol": 0.27}
{"conformer": "3", "shape": "N5-C6-C7-N8 130°; C7-N8-C9-C10 -137°; C6-C20-C21-O22 49°; C20-C21-O23-C24 -179°; C11 on C12 equatorial; O18 on C17 axial", "energy_above_the_lowest_kj_per_mol": 1.45}
{"conformer": "4", "shape": "N5-C6-C7-N8 13°; C7-N8-C9-C10 -134°; C6-C20-C21-O22 86°; C20-C21-O23-C24 177°; C11 on C12 equatorial; O18 on C17 axial", "energy_above_the_lowest_kj_per_mol": 4.38}

C#C[C@@H]1CN[C@@H](/C=N/[C@H]2CC[C@H]3CCCC[C@@H]3OC2)[C@H]1C(=O)OC:

{"conformer": "1", "shape": "N5-C6-C7-N8 -138°; C7-N8-C9-C10 124°; C6-C20-C21-O22 -98°; C20-C21-O23-C24 -177°; C11 on C12 equatorial; O18 on C17 equatorial", "energy_above_the_lowest_kj_per_mol": 0.00}
{"conformer": "2", "shape": "N5-C6-C7-N8 147°; C7-N8-C9-C10 124°; C6-C20-C21-O22 -129°; C20-C21-O23-C24 177°; C11 on C12 equatorial; O18 on C17 equatorial", "energy_above_the_lowest_kj_per_mol": 1.98}
{"conformer": "3", "shape": "N5-C6-C7-N8 -22°; C7-N8-C9-C10 135°; C6-C20-C21-O22 -23°; C20-C21-O23-C24 177°; C11 on C12 equatorial; O18 on C17 equatorial", "energy_above_the_lowest_kj_per_mol": 7.24}
{"conformer": "4", "shape": "N5-C6-C7-N8 8°; C7-N8-C9-C10 131°; C6-C20-C21-O22 -85°; C20-C21-O23-C24 -178°; hydrogen bond N5-H···N8 2.14 Å", "energy_above_the_lowest_kj_per_mol": 12.37}

C#C[C@@H]1CN[C@@H](/C=N\[C@@H]2CC[C@H]3CCCC[C@H]3OC2)[C@@H]1C(=O)OC:

{"conformer": "1", "shape": "N5-C6-C7-N8 -164°; C7-N8-C9-C10 -105°; C6-C20-C21-O22 -12°; C20-C21-O23-C24 178°; C11 on C12 axial; O18 on C17 equatorial", "energy_above_the_lowest_kj_per_mol": 0.00}
{"conformer": "2", "shape": "N5-C6-C7-N8 -129°; C7-N8-C9-C10 -133°; C6-C20-C21-O22 161°; C20-C21-O23-C24 -178°; C11 on C12 equatorial; O18 on C17 axial", "energy_above_the_lowest_kj_per_mol": 1.33}
{"conformer": "3", "shape": "N5-C6-C7-N8 -160°; C7-N8-C9-C10 -106°; C6-C20-C21-O22 -32°; C20-C21-O23-C24 174°", "energy_above_the_lowest_kj_per_mol": 4.16}
{"conformer": "4", "shape": "N5-C6-C7-N8 -128°; C7-N8-C9-C10 -161°; C6-C20-C21-O22 -2°; C20-C21-O23-C24 178°; C11 on C12 axial; O18 on C17 equatorial", "energy_above_the_lowest_kj_per_mol": 6.21}
{"conformer": "5", "shape": "N5-C6-C7-N8 -81°; C7-N8-C9-C10 -106°; C6-C20-C21-O22 128°; C20-C21-O23-C24 -175°; C11 on C12 equatorial; O18 on C17 axial", "energy_above_the_lowest_kj_per_mol": 21.80}